## Reaction enthalpies from bond strengths (calculated, gas phase, 298.15 K, bond dissociation enthalpies in kcal/mol, ±0.5 kcal/mol)

CC(=O)C(O)C(=O)OCC#N + hydrogen ([H][H]) → hydrogen cyanide (C#N) + COC(=O)C(O)C(C)=O
Broken: C-C in CC(=O)C(O)C(=O)OCC#N 114.6, H-H in hydrogen ([H][H]) 104.1
Formed: C-H in hydrogen cyanide (C#N) 126.3, C-H in COC(=O)C(O)C(C)=O 99.8
ΔH = 218.7 - 226.1 = -7.4 kcal/mol